## Effects of one substituent, calculated (gas phase, 298.15 K, ±0.6 kcal/mol)

### Bond dissociation enthalpy

substituent  molecule                          product                               bond dissociation enthalpy (kcal/mol)
vinyl        C=CC(N)C(=O)OC[N+](=O)[O-]        C=C[CH]N + O=[C]OC[N+](=O)[O-]        74.5
amino        NC(N)C(=O)OC[N+](=O)[O-]          N[CH]N + O=[C]OC[N+](=O)[O-]          89.3
cyclopropyl  NC(C(=O)OC[N+](=O)[O-])C1CC1      N[CH]C1CC1 + O=[C]OC[N+](=O)[O-]      89.3
benzyl       NC(Cc1ccccc1)C(=O)OC[N+](=O)[O-]  N[CH]Cc1ccccc1 + O=[C]OC[N+](=O)[O-]  90.2
fluoro       NC(F)C(=O)OC[N+](=O)[O-]          N[CH]F + O=[C]OC[N+](=O)[O-]          92.1

substituent    molecule                        product                               bond dissociation enthalpy (kcal/mol)
isopropyl      CC(C)c1cccc(C(=O)NCC2CC2)c1     CC(C)c1cccc([C]=O)c1 + [NH]CC1CC1     96.0
tert-butyl     CC(C)(C)c1cccc(C(=O)NCC2CC2)c1  CC(C)(C)c1cccc([C]=O)c1 + [NH]CC1CC1  96.2
dimethylamino  CN(C)c1cccc(C(=O)NCC2CC2)c1     CN(C)c1cccc([C]=O)c1 + [NH]CC1CC1     96.2
hydroxy        O=C(NCC1CC1)c1cccc(O)c1         O=[C]c1cccc(O)c1 + [NH]CC1CC1         96.7
chloro         O=C(NCC1CC1)c1cccc(Cl)c1        O=[C]c1cccc(Cl)c1 + [NH]CC1CC1        96.9

### Oxime formation with NO

substituent    molecule            product                  reaction enthalpy (kcal/mol)
chloro         CC(=O)CCC(=O)Cl     CC(CCC(=O)Cl)=NO + O     -10.1
fluoro         CC(=O)CCC(=O)F      CC(CCC(=O)F)=NO + O      -10.1
hydroxy        CC(=O)CCC(=O)O      CC(CCC(=O)O)=NO + O      -9.5
methoxy        COC(=O)CCC(C)=O     COC(=O)CCC(C)=NO + O     -9.4
dimethylamino  CC(=O)CCC(=O)N(C)C  CC(CCC(=O)N(C)C)=NO + O  -8.9